# Reaction enthalpies from bond strengths, computed (gas phase, 298.15 K, bond dissociation enthalpies in kJ/mol, ±2 kJ/mol)

C#CCC=C=CC#N + chlorine (ClCl) -> chloroacetylene (C#CCl) + N#CC=C=CCCl
Broken: C-C in C#CCC=C=CC#N 466, Cl-Cl in chlorine (ClCl) 242
Formed: C-Cl in chloroacetylene (C#CCl) 459, C-Cl in N#CC=C=CCCl 295
ΔH = 708 - 754 = -46 kJ/mol

C(=COc1ccccc1)=CC1CC1 + hydrogen chloride (Cl) -> ClC=C=CC1CC1 + phenol (Oc1ccccc1)
Broken: C-O in C(=COc1ccccc1)=CC1CC1 221, Cl-H in hydrogen chloride (Cl) 431
Formed: C-Cl in ClC=C=CC1CC1 291, O-H in phenol (Oc1ccccc1) 367
ΔH = 652 - 658 = -6 kJ/mol

C(=Cc1cccs1)=CC1CC1 + chlorine (ClCl) -> chlorocyclopropane (ClC1CC1) + ClC=C=Cc1cccs1
Broken: C-C in C(=Cc1cccs1)=CC1CC1 342, Cl-Cl in chlorine (ClCl) 242
Formed: C-Cl in chlorocyclopropane (ClC1CC1) 384, C-Cl in ClC=C=Cc1cccs1 262
ΔH = 584 - 646 = -62 kJ/mol

C=C=CC#CC + hydrogen chloride (Cl) -> CC#CC=C=CCl + hydrogen ([H][H])
Broken: C-H in C=C=CC#CC 355, Cl-H in hydrogen chloride (Cl) 431
Formed: C-Cl in CC#CC=C=CCl 273, H-H in hydrogen ([H][H]) 435
ΔH = 786 - 708 = 78 kJ/mol